Geometry (computed, isolated molecules, Å, at the energy minimum):

25
C9H14FN
H -1.8716 -2.8990 0.4888
H 1.6566 0.0103 -1.3202
C -0.2723 1.9429 0.8103
F -2.4417 -1.1150 1.1882
C 2.2677 -0.9929 1.5948
H 1.5712 -1.8185 1.5704
C 0.5958 1.5747 -0.3544
C -0.8052 -0.9408 -1.2525
N 0.1249 -0.8495 -0.2363
H -0.4783 -0.5396 -2.2033
H -1.1717 1.3249 0.8333
C 2.1936 0.0127 0.7256
H -0.5750 2.9859 0.7542
C 0.8661 2.4148 -1.3544
C -2.4989 -2.0714 0.1521
H -0.2823 -0.8893 0.6867
H 0.2541 1.7821 1.7528
C -2.0217 -1.4966 -1.1333
H 1.4838 2.1121 -2.1900
H 2.9182 0.8176 0.7701
C 1.1601 0.1652 -0.3576
H -2.6674 -1.5315 -1.9961
H 3.0463 -1.0169 2.3430
H -3.5306 -2.4063 0.0895
H 0.4783 3.4242 -1.3617
SMILES: C=C[C@@H](N/C=C\CF)C(=C)C

22
C7H11FN2O
C -0.3862 1.6892 0.0618
N 0.7750 -0.4772 -0.3067
H -1.7730 -0.3981 0.7143
H -0.8958 0.2386 -1.3688
N 0.3914 1.8043 1.1574
C 0.0428 0.5988 -0.9332
F -1.8749 -1.8977 3.0955
H 1.0602 1.0855 1.3639
H 0.2614 1.9952 -2.5885
H 2.6152 1.6688 -3.0488
C 0.8368 1.2858 -2.0083
C -1.1766 -1.2783 0.9154
H 1.4637 -0.8933 -0.9116
C 2.1337 1.1170 -2.2558
H -1.1663 -3.2345 1.7700
H -2.7888 -2.5821 1.4552
H 2.7602 0.4502 -1.6793
C 0.0708 -1.4090 0.4443
H 0.6428 -2.2984 0.6798
H 0.1148 2.4563 1.8677
C -1.7766 -2.3317 1.7689
O -1.3305 2.4107 -0.1931
SMILES: C=C[C@@H](N/C=C/CF)C(N)=O